A distorted molecule: calculated positions (Å) and forces (eV/Å, ±0.009); atoms in the order of the SMILES, hydrogens last

## O=C(/C=C/CCO)OCF

Energy above the relaxed shape: 1.318 eV

19
positions, forces
O -0.302 1.730 -1.534 0.491 0.753 -0.548
C -0.721 0.655 -1.295 -1.905 -2.768 1.255
C -0.526 -0.172 -0.015 -0.757 2.608 -4.706
C 0.177 0.371 0.881 3.815 0.982 5.037
C 0.604 -0.273 2.199 -6.965 -0.336 1.774
C 1.936 -0.713 2.332 4.275 0.429 -1.733
O 2.247 -1.704 1.338 0.191 -0.581 0.831
O -1.630 -0.079 -2.091 1.215 0.542 0.839
C -2.032 0.597 -3.233 3.658 -1.040 -1.607
F -2.943 1.446 -2.938 -2.935 2.460 0.785
H -1.048 -1.013 0.107 -1.696 -3.294 0.148
H 0.639 1.323 0.776 0.190 0.776 -0.685
H 0.275 0.374 3.097 0.784 -0.436 -1.410
H -0.138 -1.194 2.395 1.618 1.560 -0.611
H 2.662 0.150 2.144 -0.769 -0.798 0.523
H 2.169 -1.126 3.303 -0.052 -0.238 0.054
H 2.125 -1.354 0.458 -0.127 0.334 -0.040
H -1.152 1.154 -3.666 -0.778 -0.598 0.319
H -2.390 -0.142 -3.926 -0.252 -0.353 -0.222